Calculated bond dissociation enthalpy by substituent (isolated molecules, 298.15 K, from a machine-learned potential, ±2 kJ/mol):

substituent,molecule,product,bond dissociation enthalpy (kJ/mol)
tert-butyl,CC(C)(C)C(N)C(=O)NCN,CC(C)(C)C(N)[C]=O + [NH]CN,406.8
methyl,CC(N)C(=O)NCN,CC(N)[C]=O + [NH]CN,411.1
fluoromethyl,NCNC(=O)C(N)CF,[NH]CN + NC([C]=O)CF,415.2
ethynyl,C#CC(N)C(=O)NCN,C#CC(N)[C]=O + [NH]CN,415.8
methoxy,COC(N)C(=O)NCN,COC(N)[C]=O + [NH]CN,416.0
trifluoromethyl,NCNC(=O)C(N)C(F)(F)F,[NH]CN + NC([C]=O)C(F)(F)F,416.6
hydroxymethyl,NCNC(=O)C(N)CO,[NH]CN + NC([C]=O)CO,418.0
amino,NCNC(=O)C(N)N,[NH]CN + NC(N)[C]=O,419.1
acetoxy,CC(=O)OC(N)C(=O)NCN,CC(=O)OC(N)[C]=O + [NH]CN,425.0
formyl,NCNC(=O)C(N)C=O,[NH]CN + NC([C]=O)C=O,427.1
acetyl,CC(=O)C(N)C(=O)NCN,CC(=O)C(N)[C]=O + [NH]CN,428.1
methylsulfonyl,CS(=O)(=O)C(N)C(=O)NCN,CS(=O)(=O)C(N)[C]=O + [NH]CN,430.8

substituent,molecule,product,bond dissociation enthalpy (kJ/mol)
2-furyl,OC(S)c1ccco1,O[C](S)c1ccco1 + [H],334.6
phenyl,OC(S)c1ccccc1,O[C](S)c1ccccc1 + [H],343.2
dihydroxyboryl,OB(O)C(O)S,OB(O)[C](O)S + [H],352.7
cyano,N#CC(O)S,N#C[C](O)S + [H],355.3
silyl,OC([SiH3])S,O[C]([SiH3])S + [H],366.2
cyclopropyl,OC(S)C1CC1,O[C](S)C1CC1 + [H],379.9
2-oxopropyl,CC(=O)CC(O)S,CC(=O)C[C](O)S + [H],384.3
dimethylamino,CN(C)C(O)S,CN(C)[C](O)S + [H],384.5
hydroxy,OC(O)S,O[C](O)S + [H],390.8
trifluoromethyl,OC(S)C(F)(F)F,O[C](S)C(F)(F)F + [H],392.4
chloro,OC(S)Cl,O[C](S)Cl + [H],395.5
fluoro,OC(F)S,O[C](F)S + [H],406.8

substituent,molecule,product,bond dissociation enthalpy (kJ/mol)
dimethylamino,CN(C)c1ccc(F)cc1,CN(C)c1[c]cc(F)cc1 + [H],466.4
tert-butyl,CC(C)(C)c1ccc(F)cc1,CC(C)(C)c1[c]cc(F)cc1 + [H],466.7
hydroxymethyl,OCc1ccc(F)cc1,OCc1[c]cc(F)cc1 + [H],469.1
cyclopropyl,(4-fluorophenyl)cyclopropane (Fc1ccc(C2CC2)cc1),Fc1c[c]c(C2CC2)cc1 + [H],470.1
vinyl,C=Cc1ccc(F)cc1,C=Cc1[c]cc(F)cc1 + [H],470.5
carboxymethyl,O=C(O)Cc1ccc(F)cc1,O=C(O)Cc1[c]cc(F)cc1 + [H],472.9
propargyl,C#CCc1ccc(F)cc1,C#CCc1[c]cc(F)cc1 + [H],473.6
formyl,O=Cc1ccc(F)cc1,O=Cc1[c]cc(F)cc1 + [H],475.7
acetoxy,CC(=O)Oc1ccc(F)cc1,CC(=O)Oc1[c]cc(F)cc1 + [H],476.5
bromo,Fc1ccc(Br)cc1,Fc1c[c]c(Br)cc1 + [H],478.3
cyano,N#Cc1ccc(F)cc1,N#Cc1[c]cc(F)cc1 + [H],480.6
fluoro,Fc1ccc(F)cc1,Fc1[c]cc(F)cc1 + [H],483.4